Calculated reaction energies (gas phase, 298.15 K, machine-learned potential, ±2 kJ/mol):

| reaction | heat of reaction (kJ/mol) | Gibbs energy of reaction (kJ/mol) | log10 K |
| --- | --- | --- | --- |
| CCF + C[Si](C)(C)C -> C[Si](C)(C)CCF + C | -2 | -1 | 0.1 |
| CC[Si](C)(C)C + CF -> C[Si](C)(C)CCF + C | -30 | -26 | 4.5 |
| C=C[Si](C)(C)C + O -> C[Si](C)(C)CCO | -37 | 7 | -1.3 |
| CCO + C[Si](C)(C)C -> C[Si](C)(C)CCO + C | -1 | 1 | -0.1 |
| CC1CCC1 + CCCl -> ClCCC1CCC1 + C | -13 | -5 | 0.8 |
| ClCCC1CCC1Cl + Cl -> ClCCC1CCC1 + ClCl | 136 | 135 | -23.6 |
| OCCC1CO1 + Cl -> ClCCC1CO1 + O | -22 | -26 | 4.6 |
| ClCCC1OC1Cl + Cl -> ClCCC1CO1 + ClCl | 128 | 125 | -21.9 |
| CCC1CCC1 + CCCl -> ClCCCC1CCC1 + C | -12 | -3 | 0.6 |
| CCCCCCCCl -> ClCCCC1CCC1 + [H][H] | 141 | 113 | -19.7 |
| CCBr + COC(F)(F)F -> FC(F)(F)OCCBr + C | -13 | -5 | 0.8 |
| FC(F)(F)OC(Cl)CBr + Cl -> FC(F)(F)OCCBr + ClCl | 118 | 112 | -19.7 |
| FC(F)CCC1OC1Cl + Cl -> FC(F)CCC1CO1 + ClCl | 127 | 126 | -22.1 |
| CCCC1CO1 + FCF -> FC(F)CCC1CO1 + C | -40 | -32 | 5.6 |
| OCCC(F)F + Cl -> FC(F)CCCl + O | -22 | -24 | 4.2 |
| CC(F)F + CCCl -> FC(F)CCCl + C | -5 | 3 | -0.6 |
| CCCS + FCF -> FC(F)CCS + C | -38 | -30 | 5.3 |
| FC(F)C(Cl)CS + Cl -> FC(F)CCS + ClCl | 115 | 111 | -19.4 |
| FCC(Cl)C1CO1 + Cl -> FCCC1CO1 + ClCl | 118 | 115 | -20.1 |
| CCC1CO1 + CF -> FCCC1CO1 + C | -25 | -20 | 3.5 |
| CC(C)CCCF -> FCCCC1CC1 + [H][H] | 155 | 124 | -21.7 |
| CCCC1CC1 + CF -> FCCCC1CC1 + C | -26 | -20 | 3.5 |
| CCCC1CCC1 + CF -> FCCCC1CCC1 + C | -26 | -21 | 3.7 |
| CCCCCCCF -> FCCCC1CCC1 + [H][H] | 140 | 112 | -19.6 |